# Enthalpies of homolysis (computed, isolated molecules, 298.15 K, some bonds left out, machine-learned potential, ±0.5 kcal/mol)

## CC(=O)OCS(=O)(=O)NCc1ccccc1

bond: radicals formed; enthalpy of homolysis (kcal/mol)
C-S: [CH2]OC(C)=O + O=[S](=O)NCc1ccccc1; 70.4
N-S: CC(=O)OC[S](=O)=O + [NH]Cc1ccccc1; 76.2
C-N: CC(=O)OCS([NH])(=O)=O + [CH2]c1ccccc1; 79.6
C-H: CC(=O)OCS(=O)(=O)N[CH]c1ccccc1 + [H]; 83.3
C-O: CC([O])=O + [CH2]S(=O)(=O)NCc1ccccc1; 87.6
C-C: [CH3] + O=[C]OCS(=O)(=O)NCc1ccccc1; 97.2
C-C: [CH2]NS(=O)(=O)COC(C)=O + [c]1ccccc1; 98.4
C-H: CC(=O)O[CH]S(=O)(=O)NCc1ccccc1 + [H]; 99.1
C-H: [CH2]C(=O)OCS(=O)(=O)NCc1ccccc1 + [H]; 99.2
C-O: C[C]=O + [O]CS(=O)(=O)NCc1ccccc1; 99.3
N-H: CC(=O)OCS(=O)(=O)[N]Cc1ccccc1 + [H]; 103.0
C-H: CC(=O)OCS(=O)(=O)NCc1c[c]ccc1 + [H]; 112.7
C-H: CC(=O)OCS(=O)(=O)NCc1[c]cccc1 + [H]; 112.8
C-H: CC(=O)OCS(=O)(=O)NCc1cc[c]cc1 + [H]; 112.9

## C#Cc1ccc(O)c(Br)c1

C-Br: C#Cc1c[c]c(O)cc1 + [Br]; 84.0
O-H: C#Cc1ccc([O])c(Br)c1 + [H]; 88.1
C-H: C#Cc1[c]cc(O)c(Br)c1 + [H]; 114.5
C-O: C#Cc1cc[c]c(Br)c1 + [OH]; 114.9
C-H: C#Cc1[c]c(Br)c(O)cc1 + [H]; 115.0
C-H: C#Cc1c[c]c(O)c(Br)c1 + [H]; 115.0
C-H: [C]#Cc1ccc(O)c(Br)c1 + [H]; 129.6
C-C: [C]#C + Oc1cc[c]cc1Br; 140.5

## CC(=O)C1SC1(N)F

C-C: C[C]=O + NC1(F)[CH]S1; 80.9
C-C: [CH3] + NC1(F)SC1[C]=O; 86.8
C-H: CC(=O)[C]1SC1(N)F + [H]; 91.1
C-H: [CH2]C(=O)C1SC1(N)F + [H]; 96.2
C-N: CC(=O)C1S[C]1F + [NH2]; 96.2
C-F: CC(=O)C1S[C]1N + [F]; 111.7